## Computed conformers of CC(=O)c1cccc(/N=C(/C=N\O)c2cccnc2)c1Br (isolated molecules, atoms numbered as in the SMILES, hydrogens last, ±0.1 kcal/mol)

conformer	shape	relative energy (kcal/mol)
1	C1-C2-C4-C5 -133°; C7-C8-N9-C10 -70°; N9-C10-C11-N12 152°; C11-N12-O13-H29 -180°; N9-C10-C14-C15 -51°	0.00
2	C1-C2-C4-C5 -113°; C7-C8-N9-C10 -72°; N9-C10-C11-N12 152°; C11-N12-O13-H29 -179°; N9-C10-C14-C15 -52°	0.10
3	C1-C2-C4-C5 -129°; C7-C8-N9-C10 -109°; N9-C10-C11-N12 -145°; C11-N12-O13-H29 -179°; N9-C10-C14-C15 43°	0.53
4	C1-C2-C4-C5 129°; C7-C8-N9-C10 -111°; N9-C10-C11-N12 -149°; C11-N12-O13-H29 179°; N9-C10-C14-C15 -130°	0.63
5	C1-C2-C4-C5 -137°; C7-C8-N9-C10 -70°; N9-C10-C11-N12 150°; C11-N12-O13-H29 -178°; N9-C10-C14-C15 129°	0.75